**Electron affinities of radicals, calculated (isolated molecules, 298.15 K, from a machine-learned potential, ±0.02 eV)**

{"radical": "CC(C)C1CCC([S])CC1", "anion": "CC(C)C1CCC([S-])CC1", "electron_affinity_ev": 2.134}